## Conformers, calculated (isolated molecules, atoms numbered as in the SMILES, hydrogens last, ±0.4 kJ/mol)

### C#CC[C@@H](N)C(=O)O

conformer,shape,energy above the lowest (kJ/mol)
1,C2-C3-C4-N5 -52°; C3-C4-N5-H13 33°; C3-C4-C6-O7 40°; C4-C6-O8-H15 4°; hydrogen bond O8-H···N5 1.91 Å,0.0
2,C2-C3-C4-N5 60°; C3-C4-N5-H13 38°; C3-C4-C6-O7 35°; C4-C6-O8-H15 4°; hydrogen bond O8-H···N5 1.93 Å,0.7
3,C2-C3-C4-N5 58°; C3-C4-N5-H13 74°; C3-C4-C6-O7 -95°; C4-C6-O8-H15 -176°,5.3
4,C2-C3-C4-N5 -61°; C3-C4-N5-H13 59°; C3-C4-C6-O7 46°; C4-C6-O8-H15 -178°,6.6

15
C#CC[C@@H](N)C(=O)O conformer 1, 0.0 kJ/mol
C -0.112 2.586 -0.539
C 0.542 1.597 -0.323
C 1.257 0.358 -0.027
C 0.276 -0.781 0.271
N -0.734 -0.481 1.281
C -0.405 -1.240 -1.026
O 0.184 -1.335 -2.067
O -1.689 -1.567 -0.881
H -0.665 3.466 -0.757
H 1.909 0.511 0.834
H 1.873 0.073 -0.878
H 0.848 -1.646 0.611
H -0.990 0.499 1.236
H -0.395 -0.670 2.212
H -1.898 -1.369 0.053

15
C#CC[C@@H](N)C(=O)O conformer 2, 0.7 kJ/mol
C -1.711 -1.094 -2.246
C -0.698 -0.759 -1.685
C 0.493 -0.334 -0.956
C 0.119 0.490 0.278
N -0.719 -0.195 1.257
C 1.385 1.015 0.961
O 2.368 1.340 0.354
O 1.285 1.112 2.288
H -2.587 -1.394 -2.764
H 1.068 -1.208 -0.644
H 1.144 0.260 -1.595
H -0.424 1.379 -0.049
H -0.448 -1.168 1.335
H -1.685 -0.189 0.959
H 0.407 0.746 2.508

15
C#CC[C@@H](N)C(=O)O conformer 3, 5.3 kJ/mol
C 1.492 -1.447 -2.280
C 0.840 -1.260 -1.284
C 0.053 -0.967 -0.091
C 0.111 0.541 0.251
N -0.358 1.426 -0.791
C -0.745 0.748 1.477
O -1.898 1.089 1.460
O -0.084 0.441 2.609
H 2.067 -1.634 -3.153
H -0.987 -1.252 -0.260
H 0.428 -1.551 0.752
H 1.141 0.789 0.504
H -1.368 1.389 -0.843
H 0.023 1.142 -1.684
H -0.715 0.546 3.332

15
C#CC[C@@H](N)C(=O)O conformer 4, 6.6 kJ/mol
C -1.000 -2.356 -0.714
C -0.637 -1.621 0.170
C -0.166 -0.690 1.194
C 0.530 0.520 0.566
N 1.680 0.088 -0.199
C -0.509 1.365 -0.166
O -1.579 1.665 0.294
O -0.093 1.786 -1.376
H -1.333 -3.015 -1.477
H 0.550 -1.192 1.843
H -1.008 -0.351 1.795
H 0.878 1.154 1.384
H 1.382 -0.552 -0.925
H 2.115 0.873 -0.662
H -0.810 2.327 -1.729

### CO[SiH2]OC

conformer,shape,energy above the lowest (kJ/mol)
1,C1-O2-Si3-O4 66°; O2-Si3-O4-C5 66°,0.0
2,C1-O2-Si3-O4 60°; O2-Si3-O4-C5 -167°,5.0
3,C1-O2-Si3-O4 180°; O2-Si3-O4-C5 180°,13.0

13
CO[SiH2]OC conformer 1, 0.0 kJ/mol
C -1.397 1.559 -0.247
O 0.005 1.350 -0.300
Si 0.779 0.409 0.782
O 0.359 -1.161 0.664
C 0.673 -1.939 -0.480
H -1.687 2.016 0.700
H -1.939 0.620 -0.365
H -1.669 2.228 -1.059
H 2.207 0.591 0.477
H 0.416 0.788 2.156
H 0.248 -1.501 -1.384
H 1.753 -2.027 -0.606
H 0.253 -2.932 -0.338

13
CO[SiH2]OC conformer 2, 5.0 kJ/mol
C 1.144 -0.935 1.795
O -0.169 -1.176 1.316
Si -0.916 -0.167 0.292
O -0.030 -0.057 -1.074
C -0.264 0.937 -2.055
H 1.359 -1.670 2.565
H 1.228 0.064 2.228
H 1.872 -1.035 0.991
H -2.246 -0.743 0.043
H -1.029 1.195 0.863
H -1.187 0.738 -2.601
H 0.566 0.921 -2.756
H -0.327 1.930 -1.606

13
CO[SiH2]OC conformer 3, 13.0 kJ/mol
C 2.601 -0.345 0.053
O 1.358 0.083 0.579
Si -0.032 -0.105 -0.239
O -1.182 0.504 0.731
C -2.547 0.525 0.353
H 2.606 -1.422 -0.124
H 3.370 -0.108 0.782
H 2.833 0.169 -0.881
H -0.284 -1.536 -0.523
H 0.012 0.626 -1.525
H -3.110 0.983 1.160
H -2.697 1.111 -0.556
H -2.927 -0.485 0.189

### C=Cc1ccc(C2CC2)nc1

conformer,shape,energy above the lowest (kJ/mol)
1,C1-C2-C3-C4 -10°; C5-C6-C7-C8 145°,0.0
2,C1-C2-C3-C4 1°; C5-C6-C7-C8 36°,7.2

### CN(C)c1ccccc1CC[C@@]12CCCO[C@@H]1CCCO2

conformer,shape,energy above the lowest (kJ/mol)
1,C1-N2-C4-C5 29°; C8-C9-C10-C11 -99°; C9-C10-C11-C12 179°; C10-C11-C12-C13 62°; C11 on C12 equatorial; O21 on C12 axial; C18 on C17 equatorial; C11 on C12 axial; C13 on C12 equatorial; O16 on C17 axial,0.0
2,C1-N2-C4-C5 -36°; C8-C9-C10-C11 74°; C9-C10-C11-C12 75°; C10-C11-C12-C13 57°; C11 on C12 equatorial; O21 on C12 axial; C18 on C17 equatorial; C11 on C12 axial; C13 on C12 equatorial; O16 on C17 axial,1.1
3,C1-N2-C4-C5 22°; C8-C9-C10-C11 -59°; C9-C10-C11-C12 -66°; C10-C11-C12-C13 -47°; C11 on C12 equatorial; O21 on C12 axial; C18 on C17 equatorial; C11 on C12 axial; C13 on C12 equatorial; O16 on C17 axial,4.1
4,C1-N2-C4-C5 -23°; C8-C9-C10-C11 59°; C9-C10-C11-C12 68°; C10-C11-C12-C13 -80°; C11 on C12 equatorial; O21 on C12 axial; C18 on C17 equatorial; C11 on C12 axial; C13 on C12 equatorial; O16 on C17 axial,5.4
5,C1-N2-C4-C5 98°; C8-C9-C10-C11 110°; C9-C10-C11-C12 -66°; C10-C11-C12-C13 78°; C11 on C12 equatorial; O21 on C12 axial; C18 on C17 equatorial; C11 on C12 axial; C13 on C12 equatorial; O16 on C17 axial,6.7

### CN(C)c1ccccc1CC[C@@]12CCCO[C@H]1CCCO2

conformer,shape,energy above the lowest (kJ/mol)
1,C1-N2-C4-C5 -29°; C8-C9-C10-C11 101°; C9-C10-C11-C12 173°; C10-C11-C12-C13 65°; C11 on C12 axial; O21 on C12 equatorial; C18 on C17 equatorial; C11 on C12 axial; C13 on C12 equatorial; O16 on C17 equatorial,0.0
2,C1-N2-C4-C5 -28°; C8-C9-C10-C11 99°; C9-C10-C11-C12 168°; C10-C11-C12-C13 56°; C11 on C12 axial; O21 on C12 equatorial; C18 on C17 equatorial; C11 on C12 axial; C13 on C12 equatorial; O16 on C17 equatorial,0.2
3,C1-N2-C4-C5 -35°; C8-C9-C10-C11 75°; C9-C10-C11-C12 74°; C10-C11-C12-C13 56°; C11 on C12 axial; O21 on C12 equatorial; C18 on C17 equatorial; C11 on C12 axial; C13 on C12 equatorial; O16 on C17 equatorial,6.2
4,C1-N2-C4-C5 110°; C8-C9-C10-C11 35°; C9-C10-C11-C12 164°; C10-C11-C12-C13 59°; C11 on C12 axial; O21 on C12 equatorial; C18 on C17 equatorial; C11 on C12 axial; C13 on C12 equatorial; O16 on C17 equatorial,7.7
5,C1-N2-C4-C5 105°; C8-C9-C10-C11 112°; C9-C10-C11-C12 -67°; C10-C11-C12-C13 76°; C11 on C12 axial; O21 on C12 equatorial; C18 on C17 equatorial; C11 on C12 axial; C13 on C12 equatorial; O16 on C17 equatorial,8.4

### CCOc1c(OC(=O)c2[nH]c(Cl)nc2OC)ccc2c[nH]cc12

conformer,shape,energy above the lowest (kJ/mol)
1,C1-C2-O3-C4 164°; C2-O3-C4-C5 -118°; C4-C5-O6-C7 66°; C5-O6-C7-O8 8°; O6-C7-C9-N10 -179°,0.0
2,C1-C2-O3-C4 -75°; C2-O3-C4-C5 106°; C4-C5-O6-C7 71°; C5-O6-C7-O8 12°; O6-C7-C9-N10 -178°,2.8
3,C1-C2-O3-C4 154°; C2-O3-C4-C5 39°; C4-C5-O6-C7 96°; C5-O6-C7-O8 6°; O6-C7-C9-N10 -179°,3.1
4,C1-C2-O3-C4 53°; C2-O3-C4-C5 -141°; C4-C5-O6-C7 73°; C5-O6-C7-O8 6°; O6-C7-C9-N10 -179°,6.9